## Electron affinities of radicals, calculated (gas phase, 298.15 K, machine-learned potential, ±0.02 eV)

radical: anion | electron affinity (eV)
COCOC(=O)[CH]S: COCOC(=O)[CH-]S | 1.930
COCOC(=O)C[S]: COCOC(=O)C[S-] | 2.561